**Conformers, calculated (gas phase, atoms numbered as in the SMILES, hydrogens last, ±0.4 kJ/mol)**

O=C(Cc1cncnn1)c1cnc(C(F)(F)F)cc1CO

conformer: shape | relative energy (kJ/mol)
1: O1-C2-C3-C4 -79°; C2-C3-C4-C5 73°; O1-C2-C10-C11 155°; N12-C13-C14-F15 -57°; C18-C19-C20-O21 -104°; hydrogen bond O21-H···O1 2.00 Å | 0.00
2: O1-C2-C3-C4 17°; C2-C3-C4-C5 -71°; O1-C2-C10-C11 155°; N12-C13-C14-F15 -60°; C18-C19-C20-O21 -103°; hydrogen bond O21-H···O1 2.01 Å | 1.18
3: O1-C2-C3-C4 -126°; C2-C3-C4-C5 -148°; O1-C2-C10-C11 -146°; N12-C13-C14-F15 57°; C18-C19-C20-O21 102°; hydrogen bond O21-H···O1 2.00 Å | 1.31
4: O1-C2-C3-C4 0°; C2-C3-C4-C5 -64°; O1-C2-C10-C11 -167°; N12-C13-C14-F15 -63°; C18-C19-C20-O21 107°; hydrogen bond O21-H···O1 2.00 Å | 2.92

O=C(Cc1cnco1)C1CCCC1

1: O1-C2-C3-C4 -134°; C2-C3-C4-C5 -107°; O1-C2-C9-C10 -25° | 0.00
2: O1-C2-C3-C4 -138°; C2-C3-C4-C5 -116°; O1-C2-C9-C10 -110° | 0.77
3: O1-C2-C3-C4 -131°; C2-C3-C4-C5 89°; O1-C2-C9-C10 7° | 2.31
4: O1-C2-C3-C4 117°; C2-C3-C4-C5 -91°; O1-C2-C9-C10 -9° | 2.86
5: O1-C2-C3-C4 13°; C2-C3-C4-C5 -5°; O1-C2-C9-C10 -102° | 3.05

O=C(Cc1cncs1)c1ccnnc1

1: O1-C2-C3-C4 -111°; C2-C3-C4-C5 -126°; O1-C2-C9-C10 7° | 0.00
2: O1-C2-C3-C4 111°; C2-C3-C4-C5 128°; O1-C2-C9-C10 176° | 1.13
3: O1-C2-C3-C4 -106°; C2-C3-C4-C5 44°; O1-C2-C9-C10 1° | 1.37
4: O1-C2-C3-C4 107°; C2-C3-C4-C5 -37°; O1-C2-C9-C10 -179° | 3.00

O=C(Cc1cnn[nH]1)c1ccc(/C=C\c2ccccc2)cc1

1: O1-C2-C3-C4 -15°; C2-C3-C4-C5 -160°; O1-C2-C9-C10 -175°; C11-C12-C13-C14 -39°; C13-C14-C15-C16 142°; hydrogen bond N8-H···O1 2.11 Å | 0.00
2: O1-C2-C3-C4 -10°; C2-C3-C4-C5 -165°; O1-C2-C9-C10 -178°; C11-C12-C13-C14 -42°; C13-C14-C15-C16 142°; hydrogen bond N8-H···O1 2.09 Å | 0.14
3: O1-C2-C3-C4 -12°; C2-C3-C4-C5 -160°; O1-C2-C9-C10 -172°; C11-C12-C13-C14 40°; C13-C14-C15-C16 41°; hydrogen bond N8-H···O1 2.12 Å | 0.14
4: O1-C2-C3-C4 -7°; C2-C3-C4-C5 -172°; O1-C2-C9-C10 179°; C11-C12-C13-C14 -38°; C13-C14-C15-C16 -43°; hydrogen bond N8-H···O1 2.07 Å | 0.18

O=C(Cc1cnnnc1)Nc1ccc(C(F)F)cc1

1: O1-C2-C3-C4 62°; C2-C3-C4-C5 -64°; O1-C2-N10-C11 1°; C2-N10-C11-C12 -179°; C13-C14-C15-F16 -142° | 0.00
2: O1-C2-C3-C4 -50°; C2-C3-C4-C5 -110°; O1-C2-N10-C11 -1°; C2-N10-C11-C12 2°; C13-C14-C15-F16 -34° | 0.13
3: O1-C2-C3-C4 37°; C2-C3-C4-C5 117°; O1-C2-N10-C11 3°; C2-N10-C11-C12 -1°; C13-C14-C15-F16 157° | 0.25
4: O1-C2-C3-C4 -63°; C2-C3-C4-C5 -114°; O1-C2-N10-C11 1°; C2-N10-C11-C12 180°; C13-C14-C15-F16 -149° | 0.36
5: O1-C2-C3-C4 -39°; C2-C3-C4-C5 -115°; O1-C2-N10-C11 -3°; C2-N10-C11-C12 -175°; C13-C14-C15-F16 -13° | 0.57

O=C(Cc1cnnnc1OC(=O)C1CCCC1)c1ccncn1

1: O1-C2-C3-C4 -118°; C2-C3-C4-C5 -114°; N8-C9-O10-C11 88°; C9-O10-C11-O12 9°; O10-C11-C13-C14 69° | 0.00
2: O1-C2-C3-C4 -121°; C2-C3-C4-C5 -135°; N8-C9-O10-C11 -112°; C9-O10-C11-O12 0°; O10-C11-C13-C14 162° | 2.26
3: O1-C2-C3-C4 118°; C2-C3-C4-C5 130°; N8-C9-O10-C11 113°; C9-O10-C11-O12 0°; O10-C11-C13-C14 74° | 2.28
4: O1-C2-C3-C4 13°; C2-C3-C4-C5 -112°; N8-C9-O10-C11 -97°; C9-O10-C11-O12 -3°; O10-C11-C13-C14 -47° | 4.36
5: O1-C2-C3-C4 -93°; C2-C3-C4-C5 63°; N8-C9-O10-C11 -67°; C9-O10-C11-O12 -8°; O10-C11-C13-C14 -78° | 5.63